## Acidities, computed (isolated molecules, 298.15 K, ±0.02 eV)

### O=C(CB(O)O)NCc1ccccc1

| ion formed | atom | deprotonation enthalpy (eV) |
| --- | --- | --- |
| O=C(CB([O-])O)NCc1ccccc1 | O | 14.853 |
| O=C(CB(O)O)[N-]Cc1ccccc1 | N | 14.971 |
| O=C([CH-]B(O)O)NCc1ccccc1 | C | 15.254 |

### O=C(CB(O)O)NCc1cccs1

| ion formed | atom | deprotonation enthalpy (eV) |
| --- | --- | --- |
| O=C(CB([O-])O)NCc1cccs1 | O | 14.856 |
| O=C(CB(O)O)[N-]Cc1cccs1 | N | 14.929 |
| O=C([CH-]B(O)O)NCc1cccs1 | C | 15.224 |

### O=C(CBr)NCCO

| ion formed | atom | deprotonation enthalpy (eV) |
| --- | --- | --- |
| O=C(CBr)[N-]CCO | N | 14.927 |
| O=C([CH-]Br)NCCO | C | 15.445 |
| O=C(CBr)NCC[O-] | O | 15.577 |

### O=C(CBr)NCCc1ccccc1

| ion formed | atom | deprotonation enthalpy (eV) |
| --- | --- | --- |
| O=C(CBr)[N-]CCc1ccccc1 | N | 15.183 |
| O=C([CH-]Br)NCCc1ccccc1 | C | 15.784 |